Computed bond lengths and angles of CCc1c(C(=O)OC)oc(C(Br)Br)c1C(=O)CC(C)=O (gas phase, atoms numbered as in the SMILES, hydrogens last)

| bond | length (Å) |
| --- | --- |
| C1-C2 | 1.528 |
| C2-C3 | 1.495 |
| C3:C4 | 1.362 |
| C4-C5 | 1.468 |
| C5=O6 | 1.207 |
| C5-O7 | 1.335 |
| O7-C8 | 1.433 |
| C4:O9 | 1.367 |
| O9:C10 | 1.338 |
| C10-C11 | 1.477 |
| C11-Br12 | 1.928 |
| C11-Br13 | 1.949 |
| C10:C14 | 1.377 |
| C14-C15 | 1.474 |
| C15=O16 | 1.216 |
| C15-C17 | 1.524 |
| C17-C18 | 1.525 |
| C18-C19 | 1.499 |
| C18=O20 | 1.212 |
| C14:C3 | 1.444 |

| angle | value (degrees) |
| --- | --- |
| C1-C2-C3 | 111.4 |
| C2-C3-C4 | 127.2 |
| C2-C3-C14 | 127.8 |
| C4-C3-C14 | 104.9 |
| C3-C4-C5 | 131.1 |
| C3-C4-O9 | 111.2 |
| C5-C4-O9 | 117.7 |
| C4-C5-O6 | 123.5 |
| C4-C5-O7 | 111.9 |
| O6-C5-O7 | 124.6 |
| C5-O7-C8 | 114.1 |
| C4-O9-C10 | 107.2 |
| O9-C10-C11 | 116.2 |
| O9-C10-C14 | 110.6 |